# Bond strengths of O=CC=CC(O)Br (calculated, gas phase, 298.15 K, ±1.8 kJ/mol)

| bond | radicals formed | bond dissociation enthalpy (kJ/mol) |
| --- | --- | --- |
| C-H | O=C[C]=CC(O)Br + [H] (hydrogen atom) | 460 |
| C-H | O=CC=[C]C(O)Br + [H] (hydrogen atom) | 454 |
| O-H | [O]C(Br)C=CC=O + [H] (hydrogen atom) | 451 |
| C-C | [CH]=CC=O + O[CH]Br | 414 |
| C-C | [CH]=O (formyl radical) + [CH]=CC(O)Br | 408 |
| C-H | O=[C]C=CC(O)Br + [H] (hydrogen atom) | 379 |
| C-H | O=CC=C[C](O)Br + [H] (hydrogen atom) | 333 |
| C-O | O=CC=C[CH]Br + [OH] (hydroxyl radical) | 333 |
| C-Br | O=CC=C[CH]O + [Br] (bromine atom) | 170 |